Bond strengths, calculated (isolated molecules, 298.15 K, some bonds left out, ±0.02 eV)

**CS(=O)C(=C=O)CC1CC1**

bond: radicals formed, bond dissociation enthalpy (eV)
- C-S: [CH3] (methyl radical) + O=C=C(CC1CC1)[S]=O, 2.247
- C-S: C[S]=O + O=C=[C]CC1CC1, 2.384
- C-C: CS(=O)[C]=C=O + [CH2]C1CC1, 3.601
- C-H: CS(=O)C(=C=O)[CH]C1CC1 + [H] (hydrogen atom), 3.878
- C-C: [CH2]C(=C=O)S(C)=O + [CH]1CC1, 3.905
- C-H: [CH2]S(=O)C(=C=O)CC1CC1 + [H] (hydrogen atom), 4.397
- C-H: CS(=O)C(=C=O)C[C]1CC1 + [H] (hydrogen atom), 4.600
- C-H: CS(=O)C(=C=O)CC1[CH]C1 + [H] (hydrogen atom), 4.734

**CS(=O)CC(=C=O)S(C)=O**

- C-S: C[S]=O + [CH2]C(=C=O)S(C)=O, 2.086
- C-S: CS(=O)CC(=C=O)[S]=O + [CH3] (methyl radical), 2.283
- C-S: CS(=O)C[C]=C=O + C[S]=O, 2.475
- C-S: [CH3] (methyl radical) + CS(=O)C(=C=O)C[S]=O, 2.496
- C-C: [CH2]S(C)=O + CS(=O)[C]=C=O, 3.830
- C-H: [CH2]S(=O)C(=C=O)CS(C)=O + [H] (hydrogen atom), 4.397
- C-H: [CH2]S(=O)CC(=C=O)S(C)=O + [H] (hydrogen atom), 4.465

**CSC(=C=O)CCc1ccccc1**

- C-S: [CH3] (methyl radical) + O=C=C([S])CCc1ccccc1, 2.536
- C-C: [CH2]C(=C=O)SC + [CH2]c1ccccc1 (benzyl radical), 2.968
- C-S: C[S] + O=C=[C]CCc1ccccc1, 3.277
- C-C: CS[C]=C=O + [CH2]Cc1ccccc1, 3.409
- C-H: CSC(=C=O)C[CH]c1ccccc1 + [H] (hydrogen atom), 3.839
- C-H: CSC(=C=O)[CH]Cc1ccccc1 + [H] (hydrogen atom), 3.921
- C-H: [CH2]SC(=C=O)CCc1ccccc1 + [H] (hydrogen atom), 4.122
- C-C: [CH2]CC(=C=O)SC + [c]1ccccc1 (phenyl radical), 4.532
- C-H: CSC(=C=O)CCc1[c]cccc1 + [H] (hydrogen atom), 4.870
- C-H: CSC(=C=O)CCc1c[c]ccc1 + [H] (hydrogen atom), 4.878
- C-H: CSC(=C=O)CCc1cc[c]cc1 + [H] (hydrogen atom), 4.895